**Electron affinities of radicals (computed, isolated molecules, 298.15 K, ±0.4 kcal/mol)**

radical: anion | electron affinity (kcal/mol)
- NC(=O)[CH]N=C=O: NC(=O)[CH-]N=C=O | 40.2
- CS(=O)[CH]N=C=O: CS(=O)[CH-]N=C=O | 43.9
- N#C[CH]N=C=O: N#C[CH-]N=C=O | 45.0
- [CH2]C(=O)OCN=C=O: [CH2-]C(=O)OCN=C=O | 51.2
- CS(=O)(=O)[CH]N=C=O: CS(=O)(=O)[CH-]N=C=O | 52.3
- [CH2]S(=O)CN=C=O: [CH2-]S(=O)CN=C=O | 52.9
- [CH2]S(=O)(=O)CN=C=O: [CH2-]S(=O)(=O)CN=C=O | 62.7
- [NH]C(=O)CN=C=O: [NH-]C(=O)CN=C=O | 80.4